Conformers, calculated (isolated molecules, atoms numbered as in the SMILES, hydrogens last, machine-learned potential, ±0.004 eV):

CC(=O)[C@@H]1C[C@@H]2CCCCC[C@]2(B(O)O)[C@H]2NCO[C@]21C(F)(F)F

conformer: shape | energy above the lowest (eV)
1: C1-C2-C4-C5 -158°; C11-C12-B13-O14 100°; C12-B13-O14-H42 -174°; C12-B13-O15-H43 -5°; O19-C20-C21-F22 -63°; hydrogen bond O15-H···N17 1.87 Å | 0.000
2: C1-C2-C4-C5 30°; C11-C12-B13-O14 -59°; C12-B13-O14-H42 -8°; C12-B13-O15-H43 -178°; O19-C20-C21-F22 -61°; hydrogen bond O14-H···N17 2.01 Å | 0.021
3: C1-C2-C4-C5 -158°; C11-C12-B13-O14 -43°; C12-B13-O14-H42 -172°; C12-B13-O15-H43 174°; O19-C20-C21-F22 176°; C2 on C4 equatorial; C7 on C6 equatorial; C11 on C12 axial; B13 on C12 equatorial; N17 on C16 axial; O19 on C20 equatorial; C21 on C20 axial | 0.104
4: C1-C2-C4-C5 30°; C11-C12-B13-O14 101°; C12-B13-O14-H42 -176°; C12-B13-O15-H43 -6°; O19-C20-C21-F22 56°; hydrogen bond O15-H···N17 1.88 Å | 0.135
5: C1-C2-C4-C5 31°; C11-C12-B13-O14 126°; C12-B13-O14-H42 -179°; C12-B13-O15-H43 177°; O19-C20-C21-F22 -58° | 0.308

COC(=O)c1cnc([C@@H](C)c2cccnc2C=O)c(/C=N/O)c1

1: C1-O2-C3-O4 0°; O2-C3-C5-C6 178°; N7-C8-C9-C10 -20°; C8-C9-C11-C12 -51°; N15-C16-C17-O18 175° | 0.000
2: C1-O2-C3-O4 0°; O2-C3-C5-C6 -2°; N7-C8-C9-C10 -19°; C8-C9-C11-C12 -51°; N15-C16-C17-O18 175° | 0.003
3: C1-O2-C3-O4 0°; O2-C3-C5-C6 0°; N7-C8-C9-C10 -84°; C8-C9-C11-C12 -104°; N15-C16-C17-O18 -180° | 0.007